Enthalpies of homolysis of Cc1ccc(C(Cl)CCB(O)O)cc1, computed (gas phase, 298.15 K, machine-learned potential, ±2 kJ/mol):

{"bond": "C-C", "radicals_formed": "[CH3] + OB(O)CCC(Cl)c1cc[c]cc1", "enthalpy_of_homolysis_kj_per_mol": 433}
{"bond": "C-C", "radicals_formed": "Cc1cc[c]cc1 + OB(O)CC[CH]Cl", "enthalpy_of_homolysis_kj_per_mol": 423}
{"bond": "C-Cl", "radicals_formed": "Cc1ccc([CH]CCB(O)O)cc1 + [Cl]", "enthalpy_of_homolysis_kj_per_mol": 309}
{"bond": "C-C", "radicals_formed": "Cc1ccc([CH]Cl)cc1 + [CH2]CB(O)O", "enthalpy_of_homolysis_kj_per_mol": 318}
{"bond": "C-C", "radicals_formed": "[CH2]C(Cl)c1ccc(C)cc1 + [CH2]B(O)O", "enthalpy_of_homolysis_kj_per_mol": 357}
{"bond": "C-B", "radicals_formed": "[CH2]CC(Cl)c1ccc(C)cc1 + O[B]O", "enthalpy_of_homolysis_kj_per_mol": 433}
{"bond": "B-O", "radicals_formed": "Cc1ccc(C(Cl)CC[B]O)cc1 + [OH]", "enthalpy_of_homolysis_kj_per_mol": 624}
{"bond": "C-H", "radicals_formed": "[CH2]c1ccc(C(Cl)CCB(O)O)cc1 + [H]", "enthalpy_of_homolysis_kj_per_mol": 374}
{"bond": "C-H", "radicals_formed": "Cc1[c]cc(C(Cl)CCB(O)O)cc1 + [H]", "enthalpy_of_homolysis_kj_per_mol": 471}
{"bond": "C-H", "radicals_formed": "Cc1c[c]c(C(Cl)CCB(O)O)cc1 + [H]", "enthalpy_of_homolysis_kj_per_mol": 472}
{"bond": "C-H", "radicals_formed": "Cc1ccc([C](Cl)CCB(O)O)cc1 + [H]", "enthalpy_of_homolysis_kj_per_mol": 362}
{"bond": "C-H", "radicals_formed": "Cc1ccc(C(Cl)[CH]CB(O)O)cc1 + [H]", "enthalpy_of_homolysis_kj_per_mol": 396}
{"bond": "C-H", "radicals_formed": "Cc1ccc(C(Cl)C[CH]B(O)O)cc1 + [H]", "enthalpy_of_homolysis_kj_per_mol": 398}
{"bond": "O-H", "radicals_formed": "Cc1ccc(C(Cl)CCB([O])O)cc1 + [H]", "enthalpy_of_homolysis_kj_per_mol": 477}